Tautomers (calculated, isolated molecules, 298.15 K, machine-learned potential, ±0.6 kcal/mol)

tautomer A,tautomer B,ΔH (A to B) (kcal/mol),ΔG (A to B) (kcal/mol),B at equilibrium (%)
CC(=O)CCC(Cl)c1ccncc1,CC(O)=CCC(Cl)c1ccncc1,10.5,11.0,<1
CC(=O)CCC(Cl)c1ccncc1,C=C(O)CCC(Cl)c1ccncc1,12.2,12.9,<1
CC(=O)NC(Cl)CC#N,C=C(O)NC(Cl)CC#N,25.0,26.1,<1
CC(=O)NC(Cl)CC#N,CC(O)=NC(Cl)CC#N,10.6,11.1,<1
CC(=O)NC(Cl)Cc1ccncc1,CC(O)=NC(Cl)Cc1ccncc1,11.9,12.2,<1
CC(=O)NC(Cl)Cc1ccncc1,C=C(O)NC(Cl)Cc1ccncc1,23.4,24.1,<1
CC(=O)NCC(Cl)NC(C)=O,CC(O)=NCC(Cl)N=C(C)O,26.1,27.9,<1
CC(=O)NCC(Cl)NC(C)=O,C=C(O)NCC(Cl)NC(C)=O,26.3,26.7,<1
CC(=O)NCC(Cl)NC(C)=O,CC(=O)NCC(Cl)N=C(C)O,11.9,13.3,<1
CC(=O)NCC(Cl)NC(C)=O,C=C(O)NC(Cl)CN=C(C)O,40.0,41.5,<1
CC(=O)NCC(Cl)c1ccc(F)cc1,CC(O)=NCC(Cl)c1ccc(F)cc1,12.7,13.8,<1
CC(=O)NCC(Cl)c1ccc(F)cc1,C=C(O)NCC(Cl)c1ccc(F)cc1,25.0,26.0,<1
CC(=O)OC(Cl)CCc1ccccc1,C=C(O)OC(Cl)CCc1ccccc1,25.1,25.6,<1
CC(=O)OC(Cl)Cc1ccc(F)cc1,C=C(O)OC(Cl)Cc1ccc(F)cc1,25.8,26.4,<1
CC(=O)OCC(Cl)c1ccc(C)cc1,C=C(O)OCC(Cl)c1ccc(C)cc1,26.5,26.8,<1
CCCC(Cl)C(=O)OC,CCCC(Cl)=C(O)OC,23.2,23.1,<1
COC(=O)C(Cl)COC(F)(F)F,COC(O)=C(Cl)COC(F)(F)F,21.9,22.0,<1
COC(=O)C(Cl)Cc1cccs1,COC(O)=C(Cl)Cc1cccs1,23.9,23.6,<1